**Calculated bond lengths and angles of C=C(OC(C)=O)[C@H]1CO1 (isolated molecules, atoms numbered as in the SMILES, hydrogens last)**

| bond | length (Å) |
| --- | --- |
| C1=C2 | 1.324 |
| C2-O3 | 1.398 |
| O3-C4 | 1.361 |
| C4-C5 | 1.497 |
| C4=O6 | 1.199 |
| C2-C7 | 1.482 |
| C7-C8 | 1.462 |
| C8-O9 | 1.433 |
| O9-C7 | 1.421 |

| angle | value (degrees) |
| --- | --- |
| C1-C2-O3 | 120.0 |
| C1-C2-C7 | 125.4 |
| O3-C2-C7 | 114.4 |
| C2-O3-C4 | 116.3 |
| O3-C4-C5 | 110.4 |
| O3-C4-O6 | 123.4 |
| C5-C4-O6 | 126.3 |
| C2-C7-C8 | 121.0 |
| C2-C7-O9 | 115.7 |
| C8-C7-O9 | 59.6 |
| C7-C8-O9 | 58.8 |
| C8-O9-C7 | 61.6 |